# Geometry (computed, gas phase, Å, at the energy minimum)

23
C6H13BO3
C -1.447 0.459 -1.380
H 0.563 1.213 -0.878
H -2.272 2.435 -2.708
H -0.456 -1.411 0.313
H -2.010 -0.451 -1.142
O -1.285 0.577 -2.807
H 0.805 0.421 2.613
H 3.212 -2.020 1.122
H -3.207 2.634 0.503
H 2.484 -2.063 -0.488
C 1.290 -0.526 2.381
H -0.688 -0.115 -3.098
B -2.299 1.726 -0.939
O -2.698 1.835 0.355
C 0.242 -0.596 0.133
H 0.643 -1.331 2.734
C -0.120 0.389 -0.690
H 2.228 -0.582 2.934
C 1.539 -0.662 0.880
H 2.161 0.175 0.552
O -2.618 2.684 -1.845
H 1.661 -2.823 0.876
C 2.270 -1.968 0.576
SMILES: CC(C)/C=C/[C@H](O)B(O)O